Reaction enthalpies from bond strengths (calculated, isolated molecules, 298.15 K, bond dissociation enthalpies in kcal/mol, ±0.7 kcal/mol):

CN(C)C=C=CCc1ccc(C(F)(F)F)cc1 + F -> Fc1ccc(C(F)(F)F)cc1 + CC=C=CN(C)C: ΔH 11.8 kcal/mol
  broken: C-C in CN(C)C=C=CCc1ccc(C(F)(F)F)cc1 90.5, F-H in F 136.3
  formed: C-F in Fc1ccc(C(F)(F)F)cc1 126.6, C-H in CC=C=CN(C)C 88.4

O=C(CC1CCC1)NCc1ccc([N+](=O)[O-])cc1 + O -> O=C(CO)NCc1ccc([N+](=O)[O-])cc1 + C1CCC1: ΔH 15.0 kcal/mol
  broken: C-C in O=C(CC1CCC1)NCc1ccc([N+](=O)[O-])cc1 87.7, O-H in O 118.6
  formed: C-O in O=C(CO)NCc1ccc([N+](=O)[O-])cc1 91.5, C-H in C1CCC1 99.8